Electron affinities of radicals, calculated (gas phase, 298.15 K, ±0.5 kcal/mol):

| radical | anion | electron affinity (kcal/mol) |
| --- | --- | --- |
| [CH2]C(=O)NCOC(=O)c1cccc(C(C)(C)C)c1 | [CH2-]C(=O)NCOC(=O)c1cccc(C(C)(C)C)c1 | 45.7 |
| CC(=O)[N]COC(=O)c1cccc(C(C)(C)C)c1 | CC(=O)[N-]COC(=O)c1cccc(C(C)(C)C)c1 | 72.1 |
| Cc1cccc2cc(C([NH])=O)[nH]c12 | Cc1cccc2cc(C([NH-])=O)[nH]c12 | 75.4 |
| Cc1cccc2c1[N]C(C(N)=O)=C2 | Cc1cccc2cc(C(N)=O)[n-]c12 | 65.9 |
| [CH2]C(=O)Oc1ccc(C(N)=O)o1 | [CH2-]C(=O)Oc1ccc(C(N)=O)o1 | 60.7 |
| CC(=O)Oc1ccc(C([NH])=O)o1 | CC(=O)Oc1ccc(C([NH-])=O)o1 | 72.8 |
| O=C[CH]NC(=O)CS | O=C[CH-]NC(=O)CS | 47.8 |
| O=CC[N]C(=O)CS | O=CC[N-]C(=O)CS | 81.0 |
| O=CCNC(=O)[CH]S | O=CCNC(=O)[CH-]S | 39.2 |
| O=CCNC(=O)C[S] | O=CCNC(=O)C[S-] | 64.8 |
| Cc1ccc(CSSCc2ccc([NH])cc2)cc1 | Cc1ccc(CSSCc2ccc([NH-])cc2)cc1 | 47.2 |
| [CH2]S(=O)CCc1ccco1 | [CH2-]S(=O)CCc1ccco1 | 42.9 |
| CS(=O)[CH]Cc1ccco1 | CS(=O)[CH-]Cc1ccco1 | 41.2 |